Calculated conformers (gas phase, atoms numbered as in the SMILES, hydrogens last, ±0.4 kJ/mol)

O=C(/C=C/[C@@H](O)c1ccncc1)CO

conformer,shape,ΔE (kJ/mol)
1,O1-C2-C3-C4 2°; C3-C4-C5-O6 -2°; C4-C5-O6-H18 176°; C4-C5-C7-C8 111°; O1-C2-C13-O14 0°; hydrogen bond O14-H···O1 2.02 Å,0.00
2,O1-C2-C3-C4 -179°; C3-C4-C5-O6 -2°; C4-C5-O6-H18 176°; C4-C5-C7-C8 -69°; O1-C2-C13-O14 1°; hydrogen bond O14-H···O1 1.98 Å,2.38
3,O1-C2-C3-C4 1°; C3-C4-C5-O6 123°; C4-C5-O6-H18 -55°; C4-C5-C7-C8 68°; O1-C2-C13-O14 1°; hydrogen bond O14-H···O1 2.03 Å,3.93
4,O1-C2-C3-C4 179°; C3-C4-C5-O6 131°; C4-C5-O6-H18 175°; C4-C5-C7-C8 -82°; O1-C2-C13-O14 0°; hydrogen bond O14-H···O1 1.99 Å,4.52

Sc1nccc(Br)n1

conformer,shape,ΔE (kJ/mol)
1,H9-S1-C2-N3 -180°,0.00
2,H9-S1-C2-N3 0°,0.17

CCc1cocc1C(C)=O

conformer,shape,ΔE (kJ/mol)
1,C1-C2-C3-C4 -105°; C6-C7-C8-C9 0°,0.00
2,C1-C2-C3-C4 0°; C6-C7-C8-C9 0°,0.61
3,C1-C2-C3-C4 0°; C6-C7-C8-C9 180°,9.37
4,C1-C2-C3-C4 99°; C6-C7-C8-C9 165°,11.08

CS[C@@H]1C[C@@H](C)C[C@H]1[Si](C)(C)C

conformer,shape,ΔE (kJ/mol)
1,C1-S2-C3-C4 -73°; C7-C8-Si9-C10 -179°,0.00
2,C1-S2-C3-C4 -177°; C7-C8-Si9-C10 -175°,3.11
3,C1-S2-C3-C4 -63°; C7-C8-Si9-C10 -40°,5.01
4,C1-S2-C3-C4 -67°; C7-C8-Si9-C10 -53°,6.92

CS[C@@H]1C[C@H](C)C[C@@H]1[Si](C)(C)C

conformer,shape,ΔE (kJ/mol)
1,C1-S2-C3-C4 -73°; C7-C8-Si9-C10 -42°,0.00
2,C1-S2-C3-C4 -162°; C7-C8-Si9-C10 -65°,1.92
3,C1-S2-C3-C4 55°; C7-C8-Si9-C10 -54°,5.63

CS[C@@H]1C[C@H](C)C[C@H]1[Si](C)(C)C

conformer,shape,ΔE (kJ/mol)
1,C1-S2-C3-C4 -66°; C7-C8-Si9-C10 -67°,0.00
2,C1-S2-C3-C4 58°; C7-C8-Si9-C10 53°,3.02
3,C1-S2-C3-C4 -173°; C7-C8-Si9-C10 -64°,4.12